Computed acidities of O=C(O)CC1=CC1Oc1ccccc1 (gas phase, 298.15 K, ±2 kJ/mol)

ion formed: atom; deprotonation enthalpy (kJ/mol)
O=C([O-])CC1=CC1Oc1ccccc1: O; 1390.1
O=C(O)[CH-]C1=CC1Oc1ccccc1: C; 1423.3